Computed positions (bohr), relaxed molecules. Atoms in no particular order

{"atoms": ["H", "C", "C", "N", "C", "H", "N", "H", "H", "C", "H", "H", "O", "C", "C", "H", "H", "O", "O", "H", "H", "H", "H", "C"],
 "positions": [[-1.808, -7.532, 3.264], [1.833, -1.194, -0.205], [0.352, 0.978, 0.556], [3.191, 7.179, -2.561], [1.321, 7.676, -0.899], [-3.198, -2.088, -1.349], [-1.031, -4.786, 0.499], [2.752, -5.026, -0.077], [-4.783, -4.929, -0.542], [-3.425, -3.522, 0.105], [3.722, -0.801, -0.864], [0.732, -8.229, 1.215], [1.366, 3.146, -0.413], [1.219, -3.678, 0.101], [-1.142, -7.392, 1.318], [-1.855, 5.362, -0.053], [0.337, 5.645, 2.433], [0.557, 9.787, -0.415], [-1.465, 1.032, 1.947], [-4.125, -2.599, 1.803], [3.993, 8.632, -3.476], [-2.423, -8.464, 0.112], [3.73, 5.394, -2.896], [0.152, 5.411, 0.398]]}

Bonds of each atom but hydrogen, with their lengths:
C2: C3 2.737, H11 2.039, C14 2.577
C3: C2 2.737, O13 2.582, O19 2.289
N4: C5 2.551, H21 1.895, H23 1.894
C5: N4 2.551, O18 2.297, C24 2.860
N7: C10 2.736, C14 2.539, C15 2.734
C10: H6 2.055, N7 2.736, H9 2.060, H20 2.056
O13: C3 2.582, C24 2.695
C14: C2 2.577, N7 2.539, H8 2.049
C15: H1 2.062, N7 2.734, H12 2.055, H22 2.060
O18: C5 2.297
O19: C3 2.289
C24: C5 2.860, O13 2.695, H16 2.058, H17 2.057

Double bonds: C2=C14, C3=O19, C5=O18

C14=C2 Z: N7 and C3 on the same side

SMILES: CN(C)/C=C\C(=O)OCC(N)=O

Atoms in the order of the SMILES: C10, N7, C15, C14, C2, C3, O19, O13, C24, C5, N4, O18

---

{"atoms": ["H", "H", "C", "C", "O", "H", "H", "H", "H", "H", "O", "H", "H", "C", "C", "C", "C", "B", "H", "C", "C", "C", "C", "C", "Cl", "O"],
 "positions": [[-2.859, 5.847, -2.676], [0.867, -2.871, -6.525], [-1.593, 6.841, -1.414], [0.643, -2.005, -2.554], [3.165, 0.959, 6.421], [-3.721, -7.85, -2.11], [1.884, -0.391, -2.692], [-2.623, -5.405, 1.764], [1.062, 6.589, 1.549], [-1.674, 1.982, -0.796], [3.899, 4.638, 4.069], [4.937, 4.98, 5.518], [-1.486, 8.87, -1.592], [0.296, -1.367, 2.176], [0.908, 1.373, 2.168], [-0.351, -2.714, -0.216], [-1.496, -5.474, -4.521], [2.726, 2.355, 4.325], [2.201, -0.599, 6.332], [-0.208, 5.592, 0.302], [-2.502, -6.217, -2.208], [-0.352, 2.863, 0.507], [-1.901, -4.844, -0.062], [0.086, -3.391, -4.714], [-2.225, -7.187, -7.206], [0.322, -2.576, 4.156]]}

Bonds of each atom but hydrogen, with their lengths:
C3: H1 2.045, H13 2.040, C20 2.534
C4: H7 2.041, C16 2.638, C24 2.626
O5: B18 2.556, H19 1.834
O11: H12 1.815, B18 2.579
C14: C15 2.808, C16 2.820, O26 2.320
C15: C14 2.808, B18 2.987, C22 2.563
C16: C4 2.638, C14 2.820, C23 2.639
C17: C21 2.629, C24 2.623, Cl25 3.267
B18: O5 2.556, O11 2.579, C15 2.987
C20: C3 2.534, H9 2.040, C22 2.740
C21: H6 2.040, C17 2.629, C23 2.618
C22: H10 2.055, C15 2.563, C20 2.740
C23: H8 2.042, C16 2.639, C21 2.618
C24: H2 2.040, C4 2.626, C17 2.623
Cl25: C17 3.267
O26: C14 2.320

Double bonds: C3=C20, C14=O26, C15=C22
Aromatic bonds: C4:C16, C4:C24, C16:C23, C17:C21, C17:C24, C21:C23

C22=C15 E: C20 and C14 on opposite sides

SMILES: C=C/C=C(\B(O)O)C(=O)c1ccc(Cl)cc1

Atoms in the order of the SMILES: C3, C20, C22, C15, B18, O11, O5, C14, O26, C16, C4, C24, C17, Cl25, C21, C23

---

{"atoms": ["H", "C", "C", "H", "S", "C", "O", "H", "H", "H", "C", "C", "H", "H", "C", "C", "H", "C", "C", "C", "H", "H", "H", "H", "H", "O", "H", "O", "C", "O"],
 "positions": [[-3.621, -1.388, -0.325], [-3.75, 3.02, -2.833], [2.83, -5.095, -1.407], [2.918, -5.821, -3.315], [-0.716, 4.924, 0.701], [4.472, -4.882, 2.812], [-2.687, 5.61, 2.435], [6.101, -7.139, -0.152], [1.426, 2.689, 3.899], [-5.531, 3.433, -1.87], [1.975, 4.016, 2.439], [0.901, -3.412, -0.778], [-0.451, -2.865, -2.205], [2.416, -2.466, 5.369], [-1.739, 2.143, -0.967], [0.783, -2.476, 1.676], [-0.09, 1.448, -1.991], [-2.803, 0.133, 0.801], [4.615, -5.838, 0.364], [-4.254, 1.144, -4.903], [-3.176, 4.785, -3.741], [-4.278, 0.983, 1.959], [3.358, 3.198, 1.159], [2.696, 5.766, 3.242], [5.842, -5.446, 4.218], [-3.139, -0.831, -5.16], [-5.741, 1.701, -6.249], [0.094, 6.7, -1.187], [2.569, -3.209, 3.473], [-1.016, -0.828, 2.538]]}

Bonds of each atom but hydrogen, with their lengths:
C2: H10 2.066, C15 2.880, C20 2.839, H21 2.066
C3: H4 2.043, C12 2.636, C19 2.622
S5: O7 2.713, C11 3.330, C15 3.400, O28 2.716
C6: C19 2.632, H25 2.043, C29 2.619
O7: S5 2.713
C11: S5 3.330, H9 2.048, H23 2.054, H24 2.056
C12: C3 2.636, H13 2.040, C16 2.629
C15: C2 2.880, S5 3.400, H17 2.062, C18 2.881
C16: C12 2.629, C29 2.637, O30 2.588
C18: H1 2.062, C15 2.881, H22 2.059, O30 2.671
C19: C3 2.622, C6 2.632, H8 2.041
C20: C2 2.839, O26 2.283, H27 2.082
O26: C20 2.283
O28: S5 2.716
C29: C6 2.619, H14 2.042, C16 2.637
O30: C16 2.588, C18 2.671

Double bonds: S5=O7, S5=O28, C20=O26
Aromatic bonds: C3:C12, C3:C19, C6:C19, C6:C29, C12:C16, C16:C29

C15 [C@H]: H17, C2, C18 anticlockwise seen from S5

SMILES: CS(=O)(=O)[C@H](CC=O)COc1ccccc1

Atoms in the order of the SMILES: C11, S5, O28, O7, C15, C2, C20, O26, C18, O30, C16, C29, C6, C19, C3, C12

---

{"atoms": ["H", "H", "C", "O", "O", "H", "C", "H", "H", "B", "H", "H", "C", "H", "C", "O", "H", "O"],
 "positions": [[2.925, -3.193, 6.529], [-3.634, -2.63, -4.6], [-1.178, -0.439, -2.27], [2.209, -1.566, 6.195], [1.096, 1.152, 2.965], [-0.664, 3.483, -2.619], [-3.702, -0.919, -3.475], [2.877, -2.485, 0.319], [-5.111, -1.129, -1.984], [2.252, -1.059, 3.669], [-2.482, 2.632, 0.009], [-4.274, 0.685, -4.631], [-0.797, 2.123, -1.065], [1.937, 4.291, 0.961], [1.522, 2.309, 0.598], [3.396, -2.706, 2.054], [3.152, 1.485, -0.36], [0.478, -2.031, -2.295]]}

Bonds of each atom but hydrogen, with their lengths:
C3: C7 2.838, C13 2.857, O18 2.297
O4: H1 1.809, B10 2.577
O5: B10 2.592, C15 2.669
C7: H2 2.049, C3 2.838, H9 2.062, H12 2.058
B10: O4 2.577, O5 2.592, O16 2.575
C13: C3 2.857, H6 2.069, H11 2.062, C15 2.860
C15: O5 2.669, C13 2.860, H14 2.057, H17 2.062
O16: H8 1.824, B10 2.575
O18: C3 2.297

Double bond: C3=O18

SMILES: CC(=O)CCOB(O)O

Atoms in the order of the SMILES: C7, C3, O18, C13, C15, O5, B10, O16, O4

---

{"atoms": ["C", "H", "C", "H", "C", "O", "C", "H", "F", "C", "C", "F", "C", "H", "H", "H", "F", "C", "H", "H", "H", "H", "H"],
 "positions": [[0.237, 1.222, -2.227], [-0.506, -0.701, -2.04], [0.621, 1.725, -5.02], [-1.289, -0.778, 4.13], [0.886, -3.792, 2.444], [2.693, 1.42, -1.172], [2.646, -2.397, 1.293], [4.723, 0.988, 1.994], [2.017, -0.15, -6.057], [-3.682, 2.391, 0.091], [2.862, 0.426, 1.321], [-3.51, -3.642, 3.003], [-1.547, 3.075, -1.053], [1.449, 1.307, 2.534], [1.568, 3.516, -5.385], [-0.989, 5.046, -1.142], [-1.65, 1.729, -6.21], [-1.224, -2.829, 4.039], [-4.243, 0.427, 0.205], [-1.131, -3.589, 5.951], [4.055, -3.349, 0.154], [0.938, -5.826, 2.222], [-4.927, 3.777, 0.927]]}

Bonds of each atom but hydrogen, with their lengths:
C1: H2 2.070, C3 2.864, O6 2.680, C13 2.827
C3: C1 2.864, F9 2.557, H15 2.059, F17 2.564
C5: C7 2.524, C18 2.815, H22 2.047
O6: C1 2.680, C11 2.689
C7: C5 2.524, C11 2.831, H21 2.047
F9: C3 2.557
C10: C13 2.517, H19 2.046, H23 2.042
C11: O6 2.689, C7 2.831, H8 2.057, H14 2.060
F12: C18 2.638
C13: C1 2.827, C10 2.517, H16 2.050
F17: C3 2.564
C18: H4 2.054, C5 2.815, F12 2.638, H20 2.060

Double bonds: C5=C7, C10=C13

C1 [C@H]: H2, O6, C3 anticlockwise seen from C13
C7=C5 Z: C11 and C18 on the same side

SMILES: C=C[C@H](OC/C=C\CF)C(F)F

Atoms in the order of the SMILES: C10, C13, C1, O6, C11, C7, C5, C18, F12, C3, F9, F17

---

{"atoms": ["C", "C", "C", "O", "F", "O", "H", "H", "H", "H", "C", "C", "H", "P", "H", "O", "C", "H", "F", "C", "F", "C", "H", "O", "C", "C", "H", "H", "H", "H"],
 "positions": [[0.731, -0.434, 2.664], [5.765, 1.026, 2.194], [-6.851, -3.793, -5.359], [-4.193, -3.32, -5.107], [3.902, 4.397, 7.87], [-0.341, -1.686, -3.108], [-7.042, -5.303, -6.73], [-7.802, -2.103, -6.04], [-4.464, 3.134, -0.752], [-4.155, 4.962, -3.565], [4.703, -0.62, 0.451], [-3.451, 3.341, -2.53], [5.836, -1.336, -1.093], [-3.303, -1.498, -2.95], [-0.237, -4.449, -0.321], [-3.884, 1.176, -4.105], [1.78, 1.221, 4.412], [2.485, -4.141, -2.263], [6.298, 5.835, 4.912], [5.49, 3.711, 6.034], [7.514, 2.667, 7.142], [1.034, -3.116, -1.232], [0.658, 1.936, 5.957], [-4.367, -1.972, -0.446], [2.186, -1.365, 0.677], [4.295, 1.94, 4.172], [-1.229, -1.0, 2.817], [-1.437, 3.557, -2.171], [-7.639, -4.366, -3.551], [7.719, 1.594, 2.025]]}

Bonds of each atom but hydrogen, with their lengths:
C1: C17 2.626, C25 2.633, H27 2.046
C2: C11 2.622, C26 2.628, H30 2.042
C3: O4 2.711, H7 2.048, H8 2.055, H29 2.054
O4: C3 2.711, P14 2.960
F5: C20 2.523
O6: P14 2.972, C22 2.730
C11: C2 2.622, H13 2.045, C25 2.635
C12: H9 2.057, H10 2.048, O16 2.712, H28 2.057
P14: O4 2.960, O6 2.972, O16 2.970, O24 2.762
O16: C12 2.712, P14 2.970
C17: C1 2.626, H23 2.039, C26 2.627
F19: C20 2.534
C20: F5 2.523, F19 2.534, F21 2.533, C26 2.834
F21: C20 2.533
C22: O6 2.730, H15 2.055, H18 2.054, C25 2.835
O24: P14 2.762
C25: C1 2.633, C11 2.635, C22 2.835
C26: C2 2.628, C17 2.627, C20 2.834

Double bond: P14=O24
Aromatic bonds: C1:C17, C1:C25, C2:C11, C2:C26, C11:C25, C17:C26

SMILES: COP(=O)(OC)OCc1ccc(C(F)(F)F)cc1

Atoms in the order of the SMILES: C12, O16, P14, O24, O4, C3, O6, C22, C25, C1, C17, C26, C20, F19, F5, F21, C2, C11

---

{"atoms": ["H", "H", "H", "C", "H", "C", "H", "O", "H", "H", "H", "H", "C", "C", "C", "C", "O", "H", "O", "C", "H", "H"],
 "positions": [[1.975, 3.477, -2.74], [-1.02, -0.045, -3.593], [0.891, -2.743, -3.849], [-5.494, -0.7, 4.68], [7.123, 1.628, -0.788], [-3.022, -1.063, 1.053], [-0.646, -4.215, 0.42], [-4.198, -2.297, 2.921], [5.146, 3.764, 0.793], [-6.99, 0.34, 3.734], [-3.141, -3.907, -1.746], [6.537, 4.638, -2.114], [0.028, -1.44, -2.499], [-1.697, -2.86, -0.713], [3.426, 2.031, -2.462], [5.695, 3.083, -1.066], [-3.059, 1.204, 0.82], [-6.27, -1.962, 6.096], [2.809, -0.815, 0.983], [2.16, -0.129, -1.103], [-4.181, 0.629, 5.529], [3.929, 1.379, -4.359]]}

Bonds of each atom but hydrogen, with their lengths:
C4: O8 2.706, H10 2.053, H18 2.049, H21 2.052
C6: O8 2.529, C14 2.847, O17 2.279
O8: C4 2.706, C6 2.529
C13: H2 2.059, H3 2.065, C14 2.860, C20 2.866
C14: C6 2.847, H7 2.055, H11 2.061, C13 2.860
C15: H1 2.067, C16 2.864, C20 2.849, H22 2.068
C16: H5 2.058, H9 2.055, H12 2.056, C15 2.864
O17: C6 2.279
O19: C20 2.290
C20: C13 2.866, C15 2.849, O19 2.290

Double bonds: C6=O17, O19=C20

SMILES: CCC(=O)CCC(=O)OC

Atoms in the order of the SMILES: C16, C15, C20, O19, C13, C14, C6, O17, O8, C4